Conformers, calculated (isolated molecules, atoms numbered as in the SMILES, hydrogens last, ±0.1 kcal/mol)

CC(=O)c1coc(S(N)(=O)=O)n1:

conformer  shape                                                    ΔE (kcal/mol)
1          C1-C2-C4-C5 -180°; O6-C7-S8-N9 -175°; C7-S8-N9-H17 -66°  0.00
2          C1-C2-C4-C5 177°; O6-C7-S8-N9 73°; C7-S8-N9-H17 -116°    1.22
3          C1-C2-C4-C5 -180°; O6-C7-S8-N9 -180°; C7-S8-N9-H17 105°  1.53
4          C1-C2-C4-C5 179°; O6-C7-S8-N9 0°; C7-S8-N9-H17 -69°      2.50
5          C1-C2-C4-C5 180°; O6-C7-S8-N9 0°; C7-S8-N9-H17 112°      2.78

CC(=O)c1conc1[C@@H](C)N(O)c1ccnc(P(C)C)c1C:

conformer  shape                                                                                                                               ΔE (kcal/mol)
1          C1-C2-C4-C5 -25°; N7-C8-C9-C10 -37°; C8-C9-N11-O12 165°; C9-N11-O12-H31 127°; C9-N11-C13-C14 78°                                    0.00
2          C1-C2-C4-C5 43°; N7-C8-C9-C10 40°; C8-C9-N11-O12 -72°; C9-N11-O12-H31 111°; C9-N11-C13-C14 109°; hydrogen bond O12-H···O3 1.81 Å    1.01
3          C1-C2-C4-C5 -1°; N7-C8-C9-C10 -104°; C8-C9-N11-O12 63°; C9-N11-O12-H31 -101°; C9-N11-C13-C14 -77°                                   1.05
4          C1-C2-C4-C5 -3°; N7-C8-C9-C10 128°; C8-C9-N11-O12 -42°; C9-N11-O12-H31 -68°; C9-N11-C13-C14 -110°; hydrogen bond O12-H···O3 2.08 Å  2.18
5          C1-C2-C4-C5 93°; N7-C8-C9-C10 34°; C8-C9-N11-O12 -74°; C9-N11-O12-H31 109°; C9-N11-C13-C14 -6°; hydrogen bond O12-H···O3 1.99 Å     3.94

CC(=O)c1csc(C(F)F)c1:

conformer  shape                                ΔE (kcal/mol)
1          C1-C2-C4-C5 0°; S6-C7-C8-F9 59°      0.00
2          C1-C2-C4-C5 -179°; S6-C7-C8-F9 58°   0.76
3          C1-C2-C4-C5 -1°; S6-C7-C8-F9 164°    0.92
4          C1-C2-C4-C5 -178°; S6-C7-C8-F9 175°  1.17

CC(=O)c1csc(N(C)c2ccc(Br)nc2)n1:

conformer  shape                                                   ΔE (kcal/mol)
1          C1-C2-C4-C5 -179°; S6-C7-N8-C9 7°; C7-N8-C10-C11 46°    0.00
2          C1-C2-C4-C5 180°; S6-C7-N8-C9 163°; C7-N8-C10-C11 -59°  0.00
3          C1-C2-C4-C5 180°; S6-C7-N8-C9 178°; C7-N8-C10-C11 133°  0.49
4          C1-C2-C4-C5 -179°; S6-C7-N8-C9 9°; C7-N8-C10-C11 -133°  0.63

CC(=O)c1cscc1[C@@H](O)c1nnsn1:

conformer  shape                                                                                                         ΔE (kcal/mol)
1          C1-C2-C4-C5 23°; C7-C8-C9-O10 123°; C8-C9-O10-H22 57°; C8-C9-C11-N12 -26°; hydrogen bond O10-H···O3 1.80 Å    0.00
2          C1-C2-C4-C5 16°; C7-C8-C9-O10 118°; C8-C9-O10-H22 64°; C8-C9-C11-N12 -5°; hydrogen bond O10-H···O3 1.87 Å     0.02
3          C1-C2-C4-C5 16°; C7-C8-C9-O10 124°; C8-C9-O10-H22 60°; C8-C9-C11-N12 158°; hydrogen bond O10-H···O3 1.82 Å    0.19
4          C1-C2-C4-C5 -2°; C7-C8-C9-O10 -10°; C8-C9-O10-H22 177°; C8-C9-C11-N12 -177°                                   0.35
5          C1-C2-C4-C5 -10°; C7-C8-C9-O10 -112°; C8-C9-O10-H22 -72°; C8-C9-C11-N12 98°; hydrogen bond O10-H···O3 1.93 Å  0.88

CC(=O)c1csnc1S(C)(=O)=O:

conformer  shape                               ΔE (kcal/mol)
1          C1-C2-C4-C5 180°; N7-C8-S9-C10 0°   0.00
2          C1-C2-C4-C5 66°; N7-C8-S9-C10 102°  2.73
3          C1-C2-C4-C5 -3°; N7-C8-S9-C10 2°    3.53